Computed bond strengths (isolated molecules, 298.15 K, some bonds left out, machine-learned potential, ±0.6 kcal/mol)

O=C(CCC(=O)B(O)O)Oc1ccccc1

bond	radicals formed	bond dissociation enthalpy (kcal/mol)
C-C	[CH2]C(=O)Oc1ccccc1 + [CH2]C(=O)B(O)O	77.6
C-C	[CH2]CC(=O)Oc1ccccc1 + O=[C]B(O)O	79.3
C-B	O=[C]CCC(=O)Oc1ccccc1 + O[B]O	91.2
C-O	O=[C]CCC(=O)B(O)O + [O]c1ccccc1	75.1
C-O	[O]C(=O)CCC(=O)B(O)O + [c]1ccccc1	99.0
C-H	O=C([CH]CC(=O)B(O)O)Oc1ccccc1 + [H]	94.5
C-H	O=C(C[CH]C(=O)B(O)O)Oc1ccccc1 + [H]	89.4
O-H	[O]B(O)C(=O)CCC(=O)Oc1ccccc1 + [H]	105.8
C-H	O=C(CCC(=O)B(O)O)Oc1[c]cccc1 + [H]	113.9
C-H	O=C(CCC(=O)B(O)O)Oc1c[c]ccc1 + [H]	111.5
C-H	O=C(CCC(=O)B(O)O)Oc1cc[c]cc1 + [H]	113.4

CC(=O)CCc1cccc(N(C)C)c1

bond	radicals formed	bond dissociation enthalpy (kcal/mol)
C-C	[CH3] + CN(C)c1cccc(CC[C]=O)c1	84.7
C-C	C[C]=O + [CH2]Cc1cccc(N(C)C)c1	84.9
C-C	[CH2]C(C)=O + [CH2]c1cccc(N(C)C)c1	73.1
C-C	[CH2]CC(C)=O + CN(C)c1c[c]ccc1	103.1
C-N	CC(=O)CCc1c[c]ccc1 + C[N]C	94.6
C-N	C[N]c1cccc(CCC(C)=O)c1 + [CH3]	70.0
C-H	[CH2]C(=O)CCc1cccc(N(C)C)c1 + [H]	96.3
C-H	CC(=O)[CH]Cc1cccc(N(C)C)c1 + [H]	91.6
C-H	CC(=O)C[CH]c1cccc(N(C)C)c1 + [H]	87.9
C-H	CC(=O)CCc1[c]ccc(N(C)C)c1 + [H]	113.6
C-H	CC(=O)CCc1c[c]cc(N(C)C)c1 + [H]	112.1
C-H	CC(=O)CCc1cc[c]c(N(C)C)c1 + [H]	111.5
C-H	[CH2]N(C)c1cccc(CCC(C)=O)c1 + [H]	90.3
C-H	CC(=O)CCc1[c]c(N(C)C)ccc1 + [H]	111.6

C=CC(N)OCC=CC(F)(F)F

bond	radicals formed	bond dissociation enthalpy (kcal/mol)
C-C	[CH]=C + N[CH]OCC=CC(F)(F)F	97.3
C-N	C=C[CH]OCC=CC(F)(F)F + [NH2]	73.8
C-O	C=C[CH]N + [O]CC=CC(F)(F)F	70.4
C-O	C=CC(N)[O] + [CH2]C=CC(F)(F)F	72.1
C-C	[CH2]OC(N)C=C + [CH]=CC(F)(F)F	100.0
C-C	[CH]=CCOC(N)C=C + F[C](F)F	110.7
C-F	C=CC(N)OCC=C[C](F)F + [F]	116.9
C-H	[CH]=CC(N)OCC=CC(F)(F)F + [H]	111.7
C-H	C=[C]C(N)OCC=CC(F)(F)F + [H]	109.9
C-H	C=C[C](N)OCC=CC(F)(F)F + [H]	81.0
N-H	C=CC([NH])OCC=CC(F)(F)F + [H]	104.0
C-H	C=CC(N)O[CH]C=CC(F)(F)F + [H]	79.9
C-H	C=CC(N)OC[C]=CC(F)(F)F + [H]	111.4
C-H	C=CC(N)OCC=[C]C(F)(F)F + [H]	115.2